Bond lengths and angles, computed (isolated molecules, atoms numbered as in the SMILES, hydrogens last)

Cc1ccccc1S(=O)(=O)Nc1ccccc1:

bond: length (Å)
- C1-C2: 1.503
- C2:C3: 1.394
- C3:C4: 1.390
- C4:C5: 1.388
- C5:C6: 1.388
- C6:C7: 1.392
- C7-S8: 1.769
- S8=O9: 1.424
- S8=O10: 1.427
- S8-N11: 1.645
- N11-C12: 1.414
- C12:C13: 1.394
- C13:C14: 1.389
- C14:C15: 1.390
- C15:C16: 1.390
- C16:C17: 1.390
- C7:C2: 1.404
- C17:C12: 1.394

angle: value (degrees)
- C1-C2-C3: 119.3
- C1-C2-C7: 123.7
- C3-C2-C7: 117.1
- C2-C3-C4: 121.8
- C3-C4-C5: 120.1
- C4-C5-C6: 119.4
- C5-C6-C7: 120.0
- C6-C7-S8: 116.8
- C6-C7-C2: 121.6
- S8-C7-C2: 121.6
- C7-S8-O9: 107.0
- C7-S8-O10: 110.0
- C7-S8-N11: 105.5
- O9-S8-O10: 120.8

Cc1ccccc1S(=O)(=O)Nc1ccncn1:

bond: length (Å)
- C1-C2: 1.503
- C2:C3: 1.394
- C3:C4: 1.390
- C4:C5: 1.388
- C5:C6: 1.388
- C6:C7: 1.393
- C7-S8: 1.767
- S8=O9: 1.424
- S8=O10: 1.424
- S8-N11: 1.652
- N11-C12: 1.393
- C12:C13: 1.394
- C13:C14: 1.382
- C14:N15: 1.339
- N15:C16: 1.328
- C16:N17: 1.334
- C7:C2: 1.404
- N17:C12: 1.332

angle: value (degrees)
- C1-C2-C3: 119.3
- C1-C2-C7: 123.8
- C3-C2-C7: 116.9
- C2-C3-C4: 121.9
- C3-C4-C5: 120.2
- C4-C5-C6: 119.4
- C5-C6-C7: 119.9
- C6-C7-S8: 116.7
- C6-C7-C2: 121.8
- S8-C7-C2: 121.6
- C7-S8-O9: 107.4
- C7-S8-O10: 110.2
- C7-S8-N11: 104.8
- O9-S8-O10: 121.3

Cc1cccnc1NC(=O)c1cccc2ccccc12:

bond: length (Å)
- C1-C2: 1.498
- C2:C3: 1.391
- C3:C4: 1.388
- C4:C5: 1.386
- C5:N6: 1.333
- N6:C7: 1.331
- C7-N8: 1.411
- N8-C9: 1.380
- C9=O10: 1.216
- C9-C11: 1.496
- C11:C12: 1.377
- C12:C13: 1.410
- C13:C14: 1.369
- C14:C15: 1.417
- C15:C16: 1.417
- C16:C17: 1.369
- C17:C18: 1.411
- C18:C19: 1.372
- C19:C20: 1.419
- C7:C2: 1.401
- C20:C11: 1.430
- C20:C15: 1.422

angle: value (degrees)
- C1-C2-C3: 120.9
- C1-C2-C7: 123.4
- C3-C2-C7: 115.7
- C2-C3-C4: 120.7
- C3-C4-C5: 118.1
- C4-C5-N6: 122.9
- C5-N6-C7: 118.0
- N6-C7-N8: 113.6
- N6-C7-C2: 124.5
- N8-C7-C2: 121.8
- C7-N8-C9: 123.2
- N8-C9-O10: 122.7
- N8-C9-C11: 113.8
- O10-C9-C11: 123.5

Cc1cccnc1NS(=O)(=O)c1ncno1:

bond: length (Å)
- C1-C2: 1.498
- C2:C3: 1.393
- C3:C4: 1.387
- C4:C5: 1.387
- C5:N6: 1.334
- N6:C7: 1.329
- C7-N8: 1.436
- N8-S9: 1.637
- S9=O10: 1.415
- S9=O11: 1.417
- S9-C12: 1.782
- C12:N13: 1.292
- N13:C14: 1.373
- C14:N15: 1.303
- N15:O16: 1.398
- C7:C2: 1.396
- O16:C12: 1.331

angle: value (degrees)
- C1-C2-C3: 121.5
- C1-C2-C7: 123.0
- C3-C2-C7: 115.4
- C2-C3-C4: 120.5
- C3-C4-C5: 118.5
- C4-C5-N6: 122.6
- C5-N6-C7: 117.6
- N6-C7-N8: 114.6
- N6-C7-C2: 125.3
- N8-C7-C2: 120.0
- C7-N8-S9: 117.2
- N8-S9-O10: 107.2
- N8-S9-O11: 108.4
- N8-S9-C12: 102.7

Cc1cccnc1P(C)C:

bond: length (Å)
- C1-C2: 1.504
- C2:C3: 1.394
- C3:C4: 1.386
- C4:C5: 1.389
- C5:N6: 1.332
- N6:C7: 1.341
- C7-P8: 1.853
- P8-C9: 1.836
- P8-C10: 1.836
- C7:C2: 1.404

angle: value (degrees)
- C1-C2-C3: 120.2
- C1-C2-C7: 122.4
- C3-C2-C7: 117.4
- C2-C3-C4: 120.0
- C3-C4-C5: 118.2
- C4-C5-N6: 123.0
- C5-N6-C7: 118.7
- N6-C7-P8: 116.5
- N6-C7-C2: 122.7
- P8-C7-C2: 120.8
- C7-P8-C9: 98.2
- C7-P8-C10: 98.3
- C9-P8-C10: 98.8

Cc1ccn(B(O)OCO)c1C(C)(C)C:

bond: length (Å)
- C1-C2: 1.501
- C2:C3: 1.422
- C3:C4: 1.366
- C4:N5: 1.384
- N5-B6: 1.472
- B6-O7: 1.357
- B6-O8: 1.359
- O8-C9: 1.424
- C9-O10: 1.386
- N5:C11: 1.392
- C11-C12: 1.516
- C12-C13: 1.534
- C12-C14: 1.530
- C12-C15: 1.533
- C11:C2: 1.386

angle: value (degrees)
- C1-C2-C3: 122.2
- C1-C2-C11: 130.5
- C3-C2-C11: 107.3
- C2-C3-C4: 107.8
- C3-C4-N5: 108.6
- C4-N5-B6: 118.6
- C4-N5-C11: 108.5
- B6-N5-C11: 132.6
- N5-B6-O7: 119.3
- N5-B6-O8: 121.5
- O7-B6-O8: 119.1
- B6-O8-C9: 121.7
- O8-C9-O10: 112.7
- N5-C11-C12: 121.1